## Reaction enthalpies from bond strengths (computed, gas phase, 298.15 K, bond dissociation enthalpies in kJ/mol, ±2 kJ/mol)

CCCOC(=O)NCOC + O -> CCCOC(=O)NCO + CO; broken C-O in CCCOC(=O)NCOC 349.4, O-H in O 496.4; formed C-O in CCCOC(=O)NCO 390.9, O-H in CO 438.1; ΔH 845.8 - 829.0 = 16.8 kJ/mol

CCCOC(=O)NCS + OO -> CCO + O=C(NCS)OCO; broken C-C in CCCOC(=O)NCS 373.8, O-O in OO 209.5; formed C-O in CCO 392.7, C-O in O=C(NCS)OCO 423.9; ΔH 583.3 - 816.6 = -233.3 kJ/mol